Reaction enthalpies from bond strengths (calculated, gas phase, 298.15 K, bond dissociation enthalpies in kcal/mol, machine-learned potential, ±0.5 kcal/mol):

O=CC(O)C(O)C(=O)O + N → NC(O)C(=O)O + O=CCO: ΔH 8.1 kcal/mol
  broken: C-C in O=CC(O)C(O)C(=O)O 56.6, N-H in N 107.2
  formed: C-N in NC(O)C(=O)O 76.2, C-H in O=CCO 79.5

C#CCCCC(C)=O + OO → CC(=O)CCO + C#CCO: ΔH -47.3 kcal/mol
  broken: C-C in C#CCCCC(C)=O 79.5, O-O in OO 50.1
  formed: C-O in CC(=O)CCO 96.3, C-O in C#CCO 80.6